Conformers (computed, isolated molecules, atoms numbered as in the SMILES, hydrogens last, from a machine-learned potential, ±0.4 kJ/mol)

**COCN1CSC[C@@H]2[C@@H](CC[C@H](N[C@@H]3C[C@H]3Cl)[C@@H]2C(F)(F)F)C1**

conformer,shape,energy above the lowest (kJ/mol)
1,C1-O2-C3-N4 179°; O2-C3-N4-C5 67°; C11-C12-N13-C14 68°; C12-N13-C14-C15 137°; C12-C18-C19-F20 177°; C7 on C8 axial; C23 on C9 equatorial; N13 on C12 axial; C19 on C18 equatorial,0.00
2,C1-O2-C3-N4 70°; O2-C3-N4-C5 53°; C11-C12-N13-C14 87°; C12-N13-C14-C15 157°; C12-C18-C19-F20 172°; C7 on C8 axial; C23 on C9 equatorial; N13 on C12 axial; C19 on C18 equatorial,8.99
3,C1-O2-C3-N4 68°; O2-C3-N4-C5 66°; C11-C12-N13-C14 166°; C12-N13-C14-C15 167°; C12-C18-C19-F20 159°,30.33

**COCN1CSC[C@@H]2[C@@H](CC[C@H](N[C@H]3C[C@H]3Cl)[C@H]2C(F)(F)F)C1**

conformer,shape,energy above the lowest (kJ/mol)
1,C1-O2-C3-N4 -177°; O2-C3-N4-C5 68°; C11-C12-N13-C14 158°; C12-N13-C14-C15 107°; C12-C18-C19-F20 62°; C7 on C8 axial; C23 on C9 equatorial; N13 on C12 axial; C19 on C18 axial,0.00
2,C1-O2-C3-N4 -178°; O2-C3-N4-C5 -68°; C11-C12-N13-C14 127°; C12-N13-C14-C15 -156°; C12-C18-C19-F20 -57°; C7 on C8 equatorial; C23 on C9 axial; N13 on C12 equatorial; C19 on C18 equatorial,7.20
3,C1-O2-C3-N4 -178°; O2-C3-N4-C5 -67°; C11-C12-N13-C14 119°; C12-N13-C14-C15 -162°; C12-C18-C19-F20 -47°; C7 on C8 equatorial; C23 on C9 axial; N13 on C12 equatorial; C19 on C18 equatorial,8.08
4,C1-O2-C3-N4 69°; O2-C3-N4-C5 -161°; C11-C12-N13-C14 162°; C12-N13-C14-C15 -150°; C12-C18-C19-F20 64°,8.53
5,C1-O2-C3-N4 -180°; O2-C3-N4-C5 -67°; C11-C12-N13-C14 73°; C12-N13-C14-C15 87°; C12-C18-C19-F20 59°; C7 on C8 equatorial; C23 on C9 axial; N13 on C12 equatorial; C19 on C18 equatorial,10.77

**COCN[C@@]1(C#N)NC[C@@](Br)(C(N)=O)[C@](O)(Br)S1**

conformer,shape,energy above the lowest (kJ/mol)
1,C1-O2-C3-N4 178°; O2-C3-N4-C5 -81°; C3-N4-C5-C6 -69°; C9-C10-C12-N13 174°; C10-C12-N13-H28 -6°; N4 on C5 equatorial; C6 on C5 axial; Br11 on C10 equatorial; C12 on C10 axial; O16 on C15 equatorial; Br17 on C15 axial; hydrogen bond N8-H···O14 2.22 Å; hydrogen bond N13-H···O16 2.02 Å,0.00
2,C1-O2-C3-N4 -170°; O2-C3-N4-C5 86°; C3-N4-C5-C6 -43°; C9-C10-C12-N13 174°; C10-C12-N13-H28 -7°; N4 on C5 equatorial; C6 on C5 axial; Br11 on C10 equatorial; C12 on C10 axial; O16 on C15 equatorial; Br17 on C15 axial; hydrogen bond N8-H···O14 2.17 Å; hydrogen bond N13-H···O16 2.02 Å,4.56
3,C1-O2-C3-N4 175°; O2-C3-N4-C5 174°; C3-N4-C5-C6 49°; C9-C10-C12-N13 175°; C10-C12-N13-H28 180°; N4 on C5 equatorial; C6 on C5 axial; Br11 on C10 equatorial; C12 on C10 axial; O16 on C15 equatorial; Br17 on C15 axial; hydrogen bond N8-H···O14 2.15 Å; hydrogen bond N13-H···O16 2.03 Å,9.82
4,C1-O2-C3-N4 77°; O2-C3-N4-C5 -124°; C3-N4-C5-C6 49°; C9-C10-C12-N13 176°; C10-C12-N13-H28 180°; N4 on C5 equatorial; C6 on C5 axial; Br11 on C10 equatorial; C12 on C10 axial; O16 on C15 equatorial; Br17 on C15 axial; hydrogen bond N8-H···O14 2.14 Å; hydrogen bond N13-H···O16 2.03 Å,9.97
5,C1-O2-C3-N4 -164°; O2-C3-N4-C5 83°; C3-N4-C5-C6 -33°; C9-C10-C12-N13 -31°; C10-C12-N13-H28 -21°; N4 on C5 equatorial; C6 on C5 axial; Br11 on C10 equatorial; C12 on C10 axial; O16 on C15 equatorial; Br17 on C15 axial; hydrogen bond O16-H···O14 1.75 Å,11.58

**COCN[C@@]1(C#N)NC[C@](Br)(C(N)=O)[C@@](O)(Br)S1**

conformer,shape,energy above the lowest (kJ/mol)
1,C1-O2-C3-N4 65°; O2-C3-N4-C5 80°; C3-N4-C5-C6 178°; C9-C10-C12-N13 107°; C10-C12-N13-H28 11°; N4 on C5 equatorial; C6 on C5 axial; Br11 on C10 axial; C12 on C10 equatorial; O16 on C15 axial; Br17 on C15 equatorial; hydrogen bond N8-H···O2 2.11 Å; hydrogen bond O16-H···O14 1.73 Å,0.00
2,C1-O2-C3-N4 172°; O2-C3-N4-C5 -61°; C3-N4-C5-C6 71°; C9-C10-C12-N13 106°; C10-C12-N13-H28 11°; N4 on C5 equatorial; C6 on C5 axial; Br11 on C10 axial; C12 on C10 equatorial; O16 on C15 axial; Br17 on C15 equatorial; hydrogen bond O16-H···O14 1.72 Å,4.32
3,C1-O2-C3-N4 162°; O2-C3-N4-C5 -83°; C3-N4-C5-C6 165°; C9-C10-C12-N13 111°; C10-C12-N13-H28 178°; N4 on C5 equatorial; C6 on C5 axial; Br11 on C10 axial; C12 on C10 equatorial; O16 on C15 axial; Br17 on C15 equatorial; hydrogen bond O16-H···O14 1.73 Å,7.33
4,C1-O2-C3-N4 -178°; O2-C3-N4-C5 -63°; C3-N4-C5-C6 -59°; C9-C10-C12-N13 1°; C10-C12-N13-H28 -174°; N4 on C5 axial; C6 on C5 equatorial; Br11 on C10 equatorial; C12 on C10 axial; O16 on C15 equatorial; Br17 on C15 axial; hydrogen bond N8-H···O2 2.13 Å; hydrogen bond N13-H···N8 2.03 Å; hydrogen bond O16-H···O14 1.73 Å,9.31
5,C1-O2-C3-N4 66°; O2-C3-N4-C5 93°; C3-N4-C5-C6 -56°; C9-C10-C12-N13 -122°; C10-C12-N13-H28 13°; N4 on C5 equatorial; C6 on C5 axial; Br11 on C10 axial; C12 on C10 equatorial; O16 on C15 axial; Br17 on C15 equatorial; hydrogen bond N13-H···O16 2.10 Å,26.10

**COCN[C@@]1(C#N)NC[C@](Br)(C(N)=O)[C@](O)(Br)S1**

conformer,shape,energy above the lowest (kJ/mol)
1,C1-O2-C3-N4 179°; O2-C3-N4-C5 -81°; C3-N4-C5-C6 -69°; C9-C10-C12-N13 10°; C10-C12-N13-H28 -13°; N4 on C5 equatorial; C6 on C5 axial; Br11 on C10 axial; C12 on C10 equatorial; O16 on C15 equatorial; Br17 on C15 axial; hydrogen bond O16-H···O14 1.80 Å,0.00
2,C1-O2-C3-N4 64°; O2-C3-N4-C5 79°; C3-N4-C5-C6 178°; C9-C10-C12-N13 -175°; C10-C12-N13-H28 8°; N4 on C5 equatorial; C6 on C5 axial; Br11 on C10 axial; C12 on C10 equatorial; O16 on C15 equatorial; Br17 on C15 axial; hydrogen bond N8-H···O2 2.13 Å; hydrogen bond N13-H···O16 2.07 Å,3.57
3,C1-O2-C3-N4 177°; O2-C3-N4-C5 -82°; C3-N4-C5-C6 -71°; C9-C10-C12-N13 -175°; C10-C12-N13-H28 8°; N4 on C5 equatorial; C6 on C5 axial; Br11 on C10 axial; C12 on C10 equatorial; O16 on C15 equatorial; Br17 on C15 axial; hydrogen bond N13-H···O16 2.08 Å,5.43
4,C1-O2-C3-N4 -167°; O2-C3-N4-C5 84°; C3-N4-C5-C6 -41°; C9-C10-C12-N13 -176°; C10-C12-N13-H28 7°; N4 on C5 equatorial; C6 on C5 axial; Br11 on C10 axial; C12 on C10 equatorial; O16 on C15 equatorial; Br17 on C15 axial; hydrogen bond N13-H···O16 2.09 Å,10.13

**COCN[C@@]1(C(F)(F)F)C[C@@H](C)[C@@H](P(C)C)C[C@]1(Br)C(C)=O**

conformer,shape,energy above the lowest (kJ/mol)
1,C1-O2-C3-N4 65°; O2-C3-N4-C5 95°; C3-N4-C5-C6 -63°; N4-C5-C6-F7 -167°; C11-C13-P14-C15 -88°; N4 on C5 equatorial; C6 on C5 axial; C12 on C11 equatorial; P14 on C13 axial; Br19 on C18 axial; C20 on C18 equatorial,0.00
2,C1-O2-C3-N4 68°; O2-C3-N4-C5 -163°; C3-N4-C5-C6 -61°; N4-C5-C6-F7 88°; C11-C13-P14-C15 173°; N4 on C5 equatorial; C6 on C5 axial; C12 on C11 equatorial; P14 on C13 axial; Br19 on C18 axial; C20 on C18 equatorial; hydrogen bond N4-H···O22 2.11 Å,0.66
3,C1-O2-C3-N4 -177°; O2-C3-N4-C5 88°; C3-N4-C5-C6 -136°; N4-C5-C6-F7 -34°; C11-C13-P14-C15 -90°; N4 on C5 equatorial; C6 on C5 axial; C12 on C11 equatorial; P14 on C13 axial; Br19 on C18 axial; C20 on C18 equatorial; hydrogen bond N4-H···O22 2.19 Å,2.00
4,C1-O2-C3-N4 175°; O2-C3-N4-C5 -90°; C3-N4-C5-C6 -87°; N4-C5-C6-F7 68°; C11-C13-P14-C15 -89°; N4 on C5 equatorial; C6 on C5 axial; C12 on C11 equatorial; P14 on C13 axial; Br19 on C18 axial; C20 on C18 equatorial,7.49
5,C1-O2-C3-N4 175°; O2-C3-N4-C5 173°; C3-N4-C5-C6 31°; N4-C5-C6-F7 174°; C11-C13-P14-C15 -63°; N4 on C5 axial; C6 on C5 equatorial; C12 on C11 axial; P14 on C13 equatorial; Br19 on C18 equatorial; C20 on C18 axial,9.45